Geometry, computed (isolated molecules, Å, at the energy minimum)

**C[C@@H]1C[C@@H](N)C[C@H](NO)[C@@H]1/C=N/O, C8H17N3O2**

Rotational constants (GHz): 1.001, 0.619, 0.464

30
C[C@@H]1C[C@@H](N)C[C@H](NO)[C@@H]1/C=N/O
N -0.6370 0.6872 -2.7570
N 2.1428 -0.3379 -1.3463
C 1.2453 -0.5609 -0.2166
H -0.4326 -1.2614 -1.3432
C 1.6077 0.4567 0.8582
O 1.9365 -1.3845 -2.3070
H -1.4554 0.4426 2.4432
C 0.6692 0.3868 2.0588
C -0.2091 -0.4190 -0.6873
H -1.0597 -1.4758 0.9456
H -0.9235 1.5548 1.1967
H 2.6318 0.2900 1.1967
H 1.4740 -0.9238 -3.0138
H 1.3650 -1.5791 0.1762
H 0.3879 -0.8329 3.6760
C -0.3831 0.8149 -1.5153
H -3.2883 -0.4493 0.9363
N 0.9400 -0.8292 2.8280
C -2.6185 -0.3074 0.0884
H 3.0949 -0.4986 -1.0357
H -0.9622 1.7173 -4.2788
H -0.2854 1.8101 -1.0871
H 0.6724 -1.6555 2.3090
H 1.5632 1.4559 0.4199
O -0.7564 1.9470 -3.3703
H -2.8856 -1.0280 -0.6846
C -0.7813 0.5423 1.5886
H 0.9091 1.2208 2.7205
C -1.1670 -0.4737 0.5160
H -2.7948 0.6907 -0.3148

**C[C@@H]1C[C@@H](N)C[C@H](NO)[C@H]1/C=N\O, C8H17N3O2**

Rotational constants (GHz): 1.092, 0.654, 0.477

30
C[C@@H]1C[C@@H](N)C[C@H](NO)[C@H]1/C=N\O
N -1.2808 -1.6171 2.2209
H 2.1748 3.0243 -2.2806
H -0.2836 -1.4936 2.3389
H 0.3689 0.5896 1.7969
C 0.4588 -1.1915 -0.3662
H -0.0397 3.1045 -0.8290
C -1.7310 -1.0723 0.9370
C 1.9858 0.7738 -0.3472
C -0.1629 0.9173 0.8953
H 0.0539 0.7352 -1.2227
H 0.9929 -1.5799 0.5104
H -1.0520 -2.7240 -0.2774
C 1.1195 -1.7599 -1.6156
N 2.5381 1.7080 -1.0148
O -0.7468 2.9252 -0.1980
H -2.7885 -1.3299 0.8553
H -1.5129 -1.2949 -1.1923
H -2.1351 0.8644 0.0894
C -1.0001 -1.6321 -0.2852
H -2.0861 0.8344 1.8549
H -0.4997 2.7398 1.7093
H 2.1740 -1.4921 -1.6751
C 0.5530 0.3407 -0.3351
C -1.6127 0.4472 0.9510
O 1.6063 2.3993 -1.8253
H 0.6268 -1.3742 -2.5097
H 2.6888 0.2471 0.2912
H 1.0441 -2.8470 -1.6320
H -1.4480 -2.6148 2.2523
N -0.0058 2.3728 0.9031

**C[C@@H]1C[C@@H](/N=C(\O)c2cccnc2)[C@@H](P(C)C)C1, C14H21N2OP**

Rotational constants (GHz): 0.579, 0.238, 0.196

39
C[C@@H]1C[C@@H](/N=C(\O)c2cccnc2)[C@@H](P(C)C)C1
C 1.5846 -3.2379 2.0483
H 0.3590 -1.4891 1.8805
C 2.0523 -1.1784 0.5937
H 0.6447 -3.3574 -0.4900
H -0.8495 -2.9197 0.3568
N -0.8892 -0.3913 -0.2165
H 0.5251 1.8215 0.4394
C -2.6333 1.2341 -0.3306
C 0.0475 -1.3213 -0.8329
H 2.2003 -3.8805 1.4160
H -0.5117 0.5080 -2.5203
H -4.3782 1.6780 2.5305
H 2.2252 -0.3001 1.2142
H -0.2572 -1.5643 -1.8559
H 2.2133 -2.8614 2.8555
C 3.5113 0.9704 -1.6936
O -1.4457 0.6091 -2.2754
H 3.0075 -1.6987 0.5034
C -4.0315 1.8147 1.5166
C -3.0399 1.0099 0.9836
C 0.9922 -2.1006 1.2357
P 1.6930 0.8909 -1.4754
H 2.0366 -1.4269 -1.5501
H 4.0366 0.6868 -0.7804
H 2.2758 1.7985 0.7385
H 3.8167 0.3089 -2.5030
C -1.5673 0.4076 -0.9374
H -2.5733 0.2188 1.5521
C 1.5102 -0.8169 -0.8083
C -4.5848 2.8107 0.7166
C 1.5041 1.9768 -0.0105
H -5.3650 3.4531 1.1046
H 3.7966 1.9870 -1.9616
H 1.5715 3.0133 -0.3397
C -3.2502 2.2601 -1.0458
N -4.2107 3.0410 -0.5423
C 0.1332 -2.5588 0.0562
H 0.8028 -3.8540 2.4931
H -2.9526 2.4582 -2.0654

**C[C@@H]1C[C@@H](P(C)C)[C@H](/N=C(\O)c2cccnc2)C1, C14H21N2OP**

Rotational constants (GHz): 0.676, 0.195, 0.163

39
C[C@@H]1C[C@@H](P(C)C)[C@H](/N=C(\O)c2cccnc2)C1
C -1.5449 2.5662 1.9899
H 0.6552 -3.9100 2.2989
O -0.2679 -1.7955 1.7371
H -2.0735 0.2602 -2.0080
H 2.1798 -6.8000 -0.1867
C -1.1387 2.1854 -1.4882
N 1.4340 -5.4280 1.1462
C 0.1588 2.4210 -0.7104
H 1.0367 2.9277 3.5643
H -0.3691 0.4168 -2.4449
H 0.9925 2.4294 -1.4173
P -0.0931 1.4496 2.0159
H 1.8690 -5.3688 -2.1903
N -0.0001 -1.1736 -0.5237
C 0.9124 -4.2059 1.2922
H 2.1829 2.1271 2.4893
C 1.2133 2.6209 2.5341
C 1.7598 -5.8070 -0.0899
H 1.2354 3.5084 1.9007
H -0.4113 2.7373 -3.4389
C 0.6935 -3.3262 0.2326
C -1.2383 2.9875 -2.7723
H -2.1693 2.7775 -3.2984
C 0.1093 -1.9830 0.4523
H -0.3725 -0.8485 1.9467
H -1.9849 2.4400 -0.8415
H 0.1721 3.3809 -0.1915
C 1.0400 -3.7430 -1.0508
H -2.4124 2.0447 1.5874
C 1.5847 -5.0047 -1.2137
C 0.2939 1.2084 0.2299
H -1.7746 2.8492 3.0167
H 0.8762 -3.0747 -1.8832
C -0.6519 0.1092 -0.3498
H -1.1988 4.0590 -2.5746
H -1.3677 3.4712 1.4083
H 1.3137 0.8162 0.2138
H -1.5272 0.0001 0.3085
C -1.1171 0.6750 -1.6906

**C[C@@H]1C[C@H](/N=C(\O)c2cccnc2)[C@H](P(C)C)C1, C14H21N2OP**

Rotational constants (GHz): 0.564, 0.252, 0.205

39
C[C@@H]1C[C@H](/N=C(\O)c2cccnc2)[C@H](P(C)C)C1
H 1.6495 3.1061 2.4570
H 2.4613 1.4682 -2.8543
H -1.2874 -1.2771 -2.2931
H 0.5164 2.9498 3.8119
H 3.3313 -1.4526 0.0820
H -5.5304 -1.9476 -2.2875
H 2.4716 2.2083 0.0973
H -1.6195 2.4866 1.8998
H -1.3095 1.4438 0.5093
C -2.2279 -1.4588 -1.7937
N 0.0458 -0.9590 -0.1775
H 3.7813 0.5509 -0.9395
C -3.4164 -1.5971 -2.4888
C -4.5857 -1.8338 -1.7713
H 1.9836 1.9731 3.7845
H 1.2630 0.1910 -2.6088
H 2.1946 -1.8086 -1.2182
H -3.4454 -1.5289 -3.5665
C 2.3160 0.4497 -2.4919
C -1.0096 -1.3960 0.3816
C 1.9183 1.2968 -0.1280
C 2.4507 -1.0843 -0.4463
C 2.7169 0.3267 -1.0292
C 1.3052 -0.9191 0.5548
P 0.2868 1.0695 2.3026
H -0.5609 -1.2415 2.2335
N -4.6300 -1.9371 -0.4426
C 1.2011 2.4056 3.1626
C -0.8384 2.0747 1.2615
C -2.2523 -1.5593 -0.4040
C 1.5806 0.4847 1.1241
H -3.5249 -1.8847 1.2946
O -1.1632 -1.7638 1.6794
H 2.9041 -0.2192 -3.1207
H 0.9982 1.5818 -0.6397
C -3.4765 -1.8011 0.2185
H 2.4831 0.3901 1.7405
H -0.3176 2.8938 0.7654
H 1.3364 -1.6816 1.3405

**C[C@H]1C[C@@H](P(C)C)[C@H](/N=C(/O)c2cccnc2)C1, C14H21N2OP**

Rotational constants (GHz): 0.514, 0.249, 0.211

39
C[C@H]1C[C@@H](P(C)C)[C@H](/N=C(/O)c2cccnc2)C1
H -4.1406 0.0900 2.4074
C -1.9225 1.6776 -1.0211
H -1.8388 3.4443 -3.2552
C 2.6977 -2.2014 1.5377
H -4.1797 1.1566 1.0062
N 1.1995 0.8729 0.3698
C -0.7609 2.1485 -1.8949
C 2.2267 -1.8707 -0.7829
C -1.1636 2.5892 -3.2895
N 2.4201 -3.1573 -1.0749
H -1.7862 -1.4037 3.0457
H -2.5387 0.9757 -1.5942
H -3.0540 1.4927 2.3381
P -2.2777 -0.3557 0.9134
H -0.2271 0.1777 -2.5582
H 1.9887 -1.2243 -1.6181
H 2.8410 1.5206 1.7313
H 0.0512 -0.7062 -0.4416
H -2.5679 2.4915 -0.6903
H -0.2583 2.9730 -1.3802
H 3.1595 -4.2476 2.0221
C 2.3389 -1.3407 0.5025
H -0.9078 0.1347 2.9015
H -0.2940 2.8730 -3.8825
H -1.6750 1.7779 -3.8107
O 3.0862 0.5987 1.5821
C 2.8893 -3.5432 1.2494
C 2.1210 0.1004 0.7667
H 2.8798 -5.0119 -0.3225
C 0.1617 0.9321 -1.8678
H -0.9676 1.6903 0.9157
H 1.1875 1.1594 -2.1581
C 0.0857 0.3873 -0.4288
C -1.2387 0.9587 0.1491
C 2.7359 -3.9707 -0.0648
C -1.2257 -0.7621 2.3661
C -3.5253 0.7031 1.7496
H -0.3422 -1.3123 2.0416
H 2.8220 -1.8182 2.5403